## Conformers (calculated, gas phase, atoms numbered as in the SMILES, hydrogens last, machine-learned potential, ±0.1 kcal/mol)

### NC(=O)[C@@]1(F)C[C@@H]1C(=O)N[C@@H]1Cc2c1[nH]c1c2C[C@@H](O)[C@@H](CF)N1

conformer: shape | ΔE (kcal/mol)
- 1: H25-N1-C2-O3 0°; N1-C2-C4-F5 -9°; C6-C7-C8-O9 -6°; C7-C8-N10-C11 -8°; C8-N10-C11-C12 157°; hydrogen bond N15-H···O3 1.95 Å | 0.00
- 2: H25-N1-C2-O3 179°; N1-C2-C4-F5 -2°; C6-C7-C8-O9 -10°; C7-C8-N10-C11 -179°; C8-N10-C11-C12 -124° | 1.62
- 3: H25-N1-C2-O3 173°; N1-C2-C4-F5 7°; C6-C7-C8-O9 2°; C7-C8-N10-C11 16°; C8-N10-C11-C12 52° | 2.36
- 4: H25-N1-C2-O3 -1°; N1-C2-C4-F5 2°; C6-C7-C8-O9 132°; C7-C8-N10-C11 -176°; C8-N10-C11-C12 157° | 2.62
- 5: H25-N1-C2-O3 1°; N1-C2-C4-F5 -2°; C6-C7-C8-O9 -6°; C7-C8-N10-C11 180°; C8-N10-C11-C12 152° | 2.89

### NC(=O)[C@@]1(F)C[C@@H]1C(=O)N[C@@H]1Cc2c1[nH]c1c2C[C@@H](O)[C@H](CF)N1

- 1: H25-N1-C2-O3 1°; N1-C2-C4-F5 -3°; C6-C7-C8-O9 -8°; C7-C8-N10-C11 176°; C8-N10-C11-C12 -105° | 0.00
- 2: H25-N1-C2-O3 2°; N1-C2-C4-F5 -2°; C6-C7-C8-O9 -8°; C7-C8-N10-C11 176°; C8-N10-C11-C12 -104° | 0.01
- 3: H25-N1-C2-O3 179°; N1-C2-C4-F5 -2°; C6-C7-C8-O9 -9°; C7-C8-N10-C11 178°; C8-N10-C11-C12 -114° | 0.65
- 4: H25-N1-C2-O3 180°; N1-C2-C4-F5 2°; C6-C7-C8-O9 127°; C7-C8-N10-C11 175°; C8-N10-C11-C12 -102° | 2.12
- 5: H25-N1-C2-O3 179°; N1-C2-C4-F5 3°; C6-C7-C8-O9 131°; C7-C8-N10-C11 180°; C8-N10-C11-C12 -113° | 2.20

### NC(=O)[C@@]1(F)C[C@@H]1C(=O)N[C@@H]1Cc2c1[nH]c1c2C[C@H](O)[C@@H](CF)N1

- 1: H25-N1-C2-O3 -175°; N1-C2-C4-F5 -9°; C6-C7-C8-O9 9°; C7-C8-N10-C11 29°; C8-N10-C11-C12 61°; hydrogen bond N1-H···O20 2.12 Å; hydrogen bond O20-H···O3 2.00 Å | 0.00
- 2: H25-N1-C2-O3 179°; N1-C2-C4-F5 -2°; C6-C7-C8-O9 -6°; C7-C8-N10-C11 -178°; C8-N10-C11-C12 150° | 4.30
- 3: H25-N1-C2-O3 -169°; N1-C2-C4-F5 3°; C6-C7-C8-O9 7°; C7-C8-N10-C11 26°; C8-N10-C11-C12 102°; hydrogen bond N15-H···O3 2.11 Å | 4.48
- 4: H25-N1-C2-O3 -176°; N1-C2-C4-F5 2°; C6-C7-C8-O9 -155°; C7-C8-N10-C11 -178°; C8-N10-C11-C12 149° | 6.61
- 5: H25-N1-C2-O3 0°; N1-C2-C4-F5 3°; C6-C7-C8-O9 126°; C7-C8-N10-C11 177°; C8-N10-C11-C12 -113° | 6.68

### NC(=O)[C@@]1(F)C[C@@H]1C(=O)N[C@H]1Cc2c1[nH]c1c2C[C@@H](O)[C@@H](CF)N1

- 1: H25-N1-C2-O3 -180°; N1-C2-C4-F5 -9°; C6-C7-C8-O9 13°; C7-C8-N10-C11 22°; C8-N10-C11-C12 -165°; hydrogen bond N15-H···O3 1.98 Å | 0.00
- 2: H25-N1-C2-O3 178°; N1-C2-C4-F5 -2°; C6-C7-C8-O9 -7°; C7-C8-N10-C11 -178°; C8-N10-C11-C12 105° | 0.84
- 3: H25-N1-C2-O3 176°; N1-C2-C4-F5 -3°; C6-C7-C8-O9 13°; C7-C8-N10-C11 18°; C8-N10-C11-C12 78° | 2.43
- 4: H25-N1-C2-O3 -179°; N1-C2-C4-F5 3°; C6-C7-C8-O9 135°; C7-C8-N10-C11 -176°; C8-N10-C11-C12 87° | 2.61
- 5: H25-N1-C2-O3 -179°; N1-C2-C4-F5 3°; C6-C7-C8-O9 138°; C7-C8-N10-C11 -176°; C8-N10-C11-C12 99° | 2.70

### NC(=O)[C@@]1(F)CCC[C@@H]2CNCN[C@@H]21

- 1: H15-N1-C2-O3 -170°; N1-C2-C4-F5 -4°; C2 on C4 equatorial; F5 on C4 axial; C10 on C9 axial; N13 on C14 equatorial; C8 on C9 equatorial; C4 on C14 axial | 0.00
- 2: H15-N1-C2-O3 -1°; N1-C2-C4-F5 3°; C2 on C4 axial; F5 on C4 equatorial; C10 on C9 equatorial; N13 on C14 axial; C8 on C9 axial; C4 on C14 equatorial | 1.89
- 3: H15-N1-C2-O3 -7°; N1-C2-C4-F5 58°; C2 on C4 equatorial; F5 on C4 axial; C10 on C9 axial; N13 on C14 equatorial; C8 on C9 equatorial; C4 on C14 axial; hydrogen bond N1-H···N13 2.02 Å | 2.63
- 4: H15-N1-C2-O3 -4°; N1-C2-C4-F5 60°; hydrogen bond N1-H···N13 2.18 Å | 4.30

### NC(=O)[C@@]1(F)CCC[C@@H]2CNCN[C@H]21

- 1: H15-N1-C2-O3 -178°; N1-C2-C4-F5 87°; C2 on C4 axial; F5 on C4 equatorial; C10 on C9 equatorial; N13 on C14 equatorial; C8 on C9 equatorial; C4 on C14 equatorial; hydrogen bond N1-H···N13 1.95 Å | 0.00
- 2: H15-N1-C2-O3 -176°; N1-C2-C4-F5 2°; C2 on C4 axial; F5 on C4 equatorial; C10 on C9 equatorial; N13 on C14 equatorial; C8 on C9 equatorial; C4 on C14 equatorial | 0.78
- 3: H15-N1-C2-O3 -171°; N1-C2-C4-F5 -6°; hydrogen bond N13-H···O3 2.29 Å | 1.31
- 4: H15-N1-C2-O3 154°; N1-C2-C4-F5 135°; hydrogen bond N1-H···N13 1.99 Å | 6.48